**Enthalpies of homolysis, computed (gas phase, 298.15 K, machine-learned potential, ±0.5 kcal/mol)**

CCCC=C=CC(F)(F)F:

bond	radicals formed	enthalpy of homolysis (kcal/mol)
C-F	CCCC=C=C[C](F)F + [F] (fluorine atom)	119.4
C-H	[CH2]CCC=C=CC(F)(F)F + [H] (hydrogen atom)	101.2
C-H	C[CH]CC=C=CC(F)(F)F + [H] (hydrogen atom)	98.9
C-H	CCCC=C=[C]C(F)(F)F + [H] (hydrogen atom)	94.9
C-C	[CH3] (methyl radical) + [CH2]CC=C=CC(F)(F)F	90.0
C-H	CCC[C]=C=CC(F)(F)F + [H] (hydrogen atom)	88.3
C-C	[CH]=C=CCCC + F[C](F)F	87.4
C-H	CC[CH]C=C=CC(F)(F)F + [H] (hydrogen atom)	86.4
C-C	[CH2]CC + [CH]=C=CC(F)(F)F	81.5
C-C	[CH2]C (ethyl radical) + [CH2]C=C=CC(F)(F)F	76.7

C#Cc1cccc(C(=O)CCl)c1:

bond	radicals formed	enthalpy of homolysis (kcal/mol)
C-C	[C]#C + O=C(CCl)c1c[c]ccc1	139.5
C-H	[C]#Cc1cccc(C(=O)CCl)c1 + [H] (hydrogen atom)	131.6
C-H	C#Cc1[c]ccc(C(=O)CCl)c1 + [H] (hydrogen atom)	114.2
C-H	C#Cc1[c]c(C(=O)CCl)ccc1 + [H] (hydrogen atom)	113.4
C-H	C#Cc1c[c]cc(C(=O)CCl)c1 + [H] (hydrogen atom)	113.1
C-H	C#Cc1cc[c]c(C(=O)CCl)c1 + [H] (hydrogen atom)	112.6
C-C	C#Cc1c[c]ccc1 + O=[C]CCl	97.2
C-H	C#Cc1cccc(C(=O)[CH]Cl)c1 + [H] (hydrogen atom)	90.0
C-C	C#Cc1cccc([C]=O)c1 + [CH2]Cl	79.6
C-Cl	C#Cc1cccc(C([CH2])=O)c1 + [Cl] (chlorine atom)	75.3

O=Cc1cc2cccc(F)c2[nH]1:

bond	radicals formed	enthalpy of homolysis (kcal/mol)
C-F	O=Cc1cc2ccc[c]c2[nH]1 + [F] (fluorine atom)	125.8
C-H	O=Cc1[c]c2cccc(F)c2[nH]1 + [H] (hydrogen atom)	120.4
C-H	O=Cc1cc2cc[c]c(F)c2[nH]1 + [H] (hydrogen atom)	115.5
C-H	O=Cc1cc2[c]ccc(F)c2[nH]1 + [H] (hydrogen atom)	114.3
C-H	O=Cc1cc2c[c]cc(F)c2[nH]1 + [H] (hydrogen atom)	113.5
C-C	[CH]=O (formyl radical) + Fc1cccc2c[c][nH]c12	108.4
N-H	O=CC1=Cc2cccc(F)c2[N]1 + [H] (hydrogen atom)	96.1
C-H	O=[C]c1cc2cccc(F)c2[nH]1 + [H] (hydrogen atom)	92.6